# Enthalpies of isomers of C6H11N2P (computed, gas phase, 298.15 K, from a machine-learned potential, ±0.8 kJ/mol)

isomer	ΔH relative to the lowest isomer listed (kJ/mol)
CP(C)[N@]1C[C@H]1CC#N	0
CP(C)[N@]1C[C@@H]1CC#N	0